# Tautomeric equilibria, calculated (isolated molecules, 298.15 K, machine-learned potential, ±3 kJ/mol)

tautomer A: tautomer B | ΔH (A to B) (kJ/mol) | ΔG (A to B) (kJ/mol)
COC(=O)c1ccc2c(CO)c[nH]c2c1: COC(O)=c1ccc2c(c1)N=CC=2CO | 184 | 184
COC(=O)c1ccc2c(CO)c[nH]c2c1: COC(=O)c1ccc2c(c1)N=CC2CO | 48 | 49
COC(=O)c1ccc2c(CO)c[nH]c2c1: COC(=O)C1C=CC2=C(CO)C=NC2=C1 | 152 | 152
CC(C)C1CC(C(N)=O)CCC1=O: CC(C)C1CC(=C(N)O)CC=C1O | 138 | 141
CC(C)C1CC(C(N)=O)CCC1=O: CC(C)C1CC(C(=N)O)CCC1=O | 50 | 56
CC(C)C1CC(C(N)=O)CCC1=O: CC(C)C1CC(C(=N)O)CC=C1O | 88 | 91
CC(C)C1CC(C(N)=O)CCC1=O: CC(C)C1CC(=C(N)O)CCC1=O | 98 | 100
CC(C)NC(=S)NBr: CC(C)NC(S)=NBr | 28 | 27
CC(C)NC(=S)NBr: CC(C)N=C(S)NBr | 56 | 54
CC1CC(N)OC1=O: CC1=C(O)OC(N)C1 | 101 | 97
CC(=O)Nc1cccc(C(=O)CC(C)C)c1: CC(O)=Nc1cccc(C(=O)CC(C)C)c1 | 42 | 45
CC(=O)Nc1cccc(C(=O)CC(C)C)c1: CC(=O)Nc1cccc(C(O)=CC(C)C)c1 | 49 | 48
CC(=O)Nc1cccc(C(=O)CC(C)C)c1: C=C(O)Nc1cccc(C(O)=CC(C)C)c1 | 153 | 155
CC(=O)Nc1cccc(C(=O)CC(C)C)c1: C=C(O)Nc1cccc(C(=O)CC(C)C)c1 | 103 | 105
COC(=O)c1cccc2cc(OC(C)=O)[nH]c12: C=C(O)OC1=CC2=CC=CC(C(=O)OC)C2=N1 | 263 | 263
COC(=O)c1cccc2cc(OC(C)=O)[nH]c12: COC(=O)C1C=CC=C2C=C(OC(C)=O)N=C21 | 167 | 164